Computed positions (Å) and forces (kJ/mol/Å, ±0.9), one bond to hydrogen stretched or pressed. Atoms in the order of the SMILES, hydrogens last

molecule               bond     relaxed length (Å)  length (Å)  force on H, away from its neighbour (kJ/mol/Å)  energy above the relaxed shape (kJ/mol)
C=C(C)Cc1cccc(CC)c1    C4–H18   1.092               1.309       -371.2                                          49.8
C[C@H](OO)c1ccc(N)cc1  C11–H22  1.083               1.407       -457.8                                          100.0

## C=C(C)Cc1cccc(CC)c1

atom  x (Å)   y (Å)   z (Å)   Fx (kJ/mol/Å)  Fy (kJ/mol/Å)  Fz (kJ/mol/Å)
C1    2.877   0.798   1.678   4.7            2.7            -2.3
C2    2.215   -0.306  1.324   -4.9           20.1           20.7
C3    2.707   -1.227  0.249   -1.4           -5.7           -0.9
C4    0.919   -0.693  1.985   -67.0          200.8          227.1
C5    -0.241  -0.702  1.015   3.3            12.6           16.6
C6    -0.945  -1.871  0.741   2.0            -2.0           3.3
C7    -2.001  -1.860  -0.165  0.6            -3.0           0.4
C8    -2.358  -0.680  -0.804  -2.1           -0.4           -1.0
C9    -1.665  0.503   -0.546  4.4            0.8            1.0
C10   -2.007  1.772   -1.278  0.9            -2.4           1.0
C11   -1.172  1.934   -2.547  -0.3           1.8            0.1
C12   -0.610  0.473   0.363   -2.5           2.0            -4.6
H13   2.507   1.446   2.461   -0.6           -2.0           -0.8
H14   3.806   1.075   1.198   -0.2           -1.0           -0.8
H15   2.896   -2.222  0.658   -0.6           0.5            -1.2
H16   1.957   -1.342  -0.534  -0.2           0.0            -0.7
H17   3.627   -0.858  -0.200  -1.9           0.5            2.5
H18   0.669   0.138   2.965   71.3           -238.6         -275.3
H19   1.018   -1.691  2.420   -3.8           11.0           14.8
H20   -0.669  -2.792  1.241   -0.8           0.9            -0.2
H21   -2.546  -2.772  -0.369  1.0            2.0            0.2
H22   -3.182  -0.674  -1.507  -0.5           0.1            -0.3
H23   -3.068  1.768   -1.535  -0.6           0.6            -0.4
H24   -1.841  2.626   -0.620  -0.2           0.8            -0.2
H25   -0.110  1.960   -2.304  -0.4           0.1            -0.4
H26   -1.427  2.855   -3.070  0.5            -0.7           0.2
H27   -1.338  1.098   -3.225  -0.1           -0.4           -0.2
H28   -0.058  1.385   0.566   -0.7           -1.4           1.2

## C[C@H](OO)c1ccc(N)cc1

atom  x (Å)   y (Å)   z (Å)   Fx (kJ/mol/Å)  Fy (kJ/mol/Å)  Fz (kJ/mol/Å)
C1    2.589   0.199   1.315   -1.5           -3.6           1.8
C2    1.339   1.029   1.090   4.3            1.3            4.1
O3    0.813   1.237   2.401   2.9            1.5            -0.5
O4    -0.274  2.180   2.284   -1.4           0.8            -1.1
C5    0.331   0.352   0.199   12.7           -9.2           35.7
C6    0.011   0.873   -1.051  -5.7           -5.1           -3.3
C7    -0.908  0.244   -1.880  -1.8           -0.4           -1.4
C8    -1.544  -0.927  -1.466  3.3            6.7            -2.8
N9    -2.520  -1.529  -2.263  1.8            3.4            5.2
C10   -1.239  -1.447  -0.205  3.1            -19.1          32.0
C11   -0.310  -0.816  0.610   74.5           -153.6         344.0
H12   3.282   0.725   1.968   0.2            1.7            -0.3
H13   2.332   -0.756  1.771   0.1            2.4            -1.9
H14   3.072   0.004   0.360   0.4            0.9            -0.3
H15   1.600   2.002   0.668   -1.3           0.1            -0.7
H16   -1.005  1.594   2.044   0.9            -1.1           1.2
H17   0.483   1.790   -1.382  0.2            -2.5           3.2
H18   -1.149  0.669   -2.846  0.6            0.2            0.0
H19   -2.434  -1.333  -3.245  1.0            -0.1           -1.4
H20   -2.647  -2.512  -2.093  -0.6           -3.3           0.3
H21   -1.735  -2.346  0.135   -0.2           0.9            -2.3
H22   -0.022  -1.355  1.877   -93.6          178.3          -411.1